Electron affinities of radicals, calculated (isolated molecules, 298.15 K, from a machine-learned potential, ±0.7 kcal/mol):

radical	anion	electron affinity (kcal/mol)
CC(=O)Nc1c(B([O])O)ccc2ncncc12	CC(=O)Nc1c(B([O-])O)ccc2ncncc12	100.8
[CH2]C(=O)Nc1c(Br)cnc(N(C)C)c1C(C)(C)C	[CH2-]C(=O)Nc1c(Br)cnc(N(C)C)c1C(C)(C)C	54.2
CC(=O)[N]c1c(Br)cnc(N(C)C)c1C(C)(C)C	CC(=O)[N-]c1c(Br)cnc(N(C)C)c1C(C)(C)C	75.4
[CH2]C(=O)Nc1c(CN)ccnc1OC(F)(F)F	[CH2-]C(=O)Nc1c(CN)ccnc1OC(F)(F)F	54.6
CC(=O)[N]c1c(CN)ccnc1OC(F)(F)F	CC(=O)[N-]c1c(CN)ccnc1OC(F)(F)F	76.5
[CH2]C(=O)Nc1c(COc2ncc[nH]2)[nH]c(Br)c1C(C)(C)C	[CH2-]C(=O)Nc1c(COc2ncc[nH]2)[nH]c(Br)c1C(C)(C)C	44.2
CC(=O)[N]c1c(COc2ncc[nH]2)[nH]c(Br)c1C(C)(C)C	CC(=O)[N-]c1c(COc2ncc[nH]2)[nH]c(Br)c1C(C)(C)C	69.3
CC(=O)Nc1c(COC2=NC=C[N]2)[nH]c(Br)c1C(C)(C)C	CC(=O)Nc1c(COc2ncc[n-]2)[nH]c(Br)c1C(C)(C)C	69.6
CC(=O)NC1=C(COc2ncc[nH]2)[N]C(Br)=C1C(C)(C)C	CC(=O)Nc1c(COc2ncc[nH]2)[n-]c(Br)c1C(C)(C)C	69.3
[CH2]C(=O)Nc1c(Cl)cccc1C(=O)NC1CCCC(S(N)(=O)=O)C1	[CH2-]C(=O)Nc1c(Cl)cccc1C(=O)NC1CCCC(S(N)(=O)=O)C1	64.4
CC(=O)[N]c1c(Cl)cccc1C(=O)NC1CCCC(S(N)(=O)=O)C1	CC(=O)[N-]c1c(Cl)cccc1C(=O)NC1CCCC(S(N)(=O)=O)C1	84.3
CC(=O)Nc1c(Cl)cccc1C(=O)[N]C1CCCC(S(N)(=O)=O)C1	CC(=O)Nc1c(Cl)cccc1C(=O)[N-]C1CCCC(S(N)(=O)=O)C1	84.4
CC(=O)Nc1c(Cl)cccc1C(=O)NC1CCC[C](S(N)(=O)=O)C1	CC(=O)Nc1c(Cl)cccc1C(=O)NC1CCC[C-](S(N)(=O)=O)C1	51.2
CC(=O)Nc1c(Cl)cccc1C(=O)NC1CCCC(S([NH])(=O)=O)C1	CC(=O)Nc1c(Cl)cccc1C(=O)NC1CCCC(S([NH-])(=O)=O)C1	82.6
[CH2]C(=O)Nc1c(P(C)C)cccc1C(F)(F)F	[CH2-]C(=O)Nc1c(P(C)C)cccc1C(F)(F)F	52.1
CC(=O)[N]c1c(P(C)C)cccc1C(F)(F)F	CC(=O)[N-]c1c(P(C)C)cccc1C(F)(F)F	72.0
[CH2]C(=O)Nc1c[nH]cc1C(N)=O	[CH2-]C(=O)Nc1c[nH]cc1C(N)=O	39.9
CC(=O)[N]c1c[nH]cc1C(N)=O	CC(=O)[N-]c1c[nH]cc1C(N)=O	63.3
CC(=O)NC1=C[N]C=C1C(N)=O	CC(=O)Nc1c[n-]cc1C(N)=O	62.0
CC(=O)Nc1c[nH]cc1C([NH])=O	CC(=O)Nc1c[nH]cc1C([NH-])=O	74.4